**Binding of pairs of molecules (calculated, isolated molecules, best geometry found, against the relaxed molecules far apart, machine-learned potential, ±0.1 kcal/mol)**

pair: energy gained on contact (kcal/mol) | closest contact
CCCP with hydrogen cyanide, C#N: 3.0 | P···H 2.76 Å
CCCC(O)O with benzene, c1ccccc1: 4.2 | H···C 2.45 Å
pyridinium, c1cc[nH+]cc1 with 2-pyridone, O=c1cccc[nH]1: 29.7 | H···O 1.53 Å

16
CCCP and C#N, energy gained on contact 3.0 kcal/mol
C -0.274 2.067 1.413
C 0.221 0.752 0.826
C -0.928 -0.207 0.531
P -0.315 -1.758 -0.266
H -0.957 2.564 0.724
H -0.807 1.898 2.349
H 0.552 2.746 1.615
H 0.779 0.945 -0.093
H 0.920 0.279 1.519
H -1.483 -0.430 1.441
H -1.624 0.256 -0.171
H 0.267 -2.359 0.871
H -1.498 -2.523 -0.198
C 1.702 -1.415 -3.498
N 2.301 -1.246 -4.469
H 1.144 -1.570 -2.595

24
c1cc[nH+]cc1 and O=c1cccc[nH]1, energy gained on contact 29.7 kcal/mol
C -2.574 0.636 -3.690
C -2.548 1.580 -2.668
C -1.864 1.284 -1.507
N -1.236 0.109 -1.377
C -1.245 -0.817 -2.343
C -1.915 -0.578 -3.526
H -3.107 0.844 -4.606
H -3.052 2.529 -2.765
H -1.799 1.953 -0.663
H -0.734 -0.099 -0.463
H -0.713 -1.732 -2.133
H -1.921 -1.329 -4.300
O -0.257 -0.441 0.950
C 0.789 -0.387 1.637
C 2.077 0.041 1.194
C 3.139 0.057 2.055
C 2.995 -0.349 3.403
C 1.769 -0.760 3.819
N 0.722 -0.770 2.948
H 2.177 0.348 0.165
H 4.105 0.385 1.700
H 3.825 -0.338 4.088
H 1.553 -1.091 4.822
H -0.188 -1.075 3.260